Binding of pairs of molecules, calculated (isolated molecules, best geometry found, against the relaxed molecules far apart, from a machine-learned potential, ±0.1 kcal/mol)

| pair | interaction energy (kcal/mol) | closest contact |
| --- | --- | --- |
| Fc1ccccc1 with CC(C)C | -2.9 | F···H 2.84 Å |
| CC[C@@H](C)Br with O | -4.3 | H···H 2.40 Å |
| CC#N with C=CC=O | -5.1 | H···O 2.47 Å |